# Calculated effects of one substituent (gas phase, 298.15 K, ±2 kJ/mol)

## Bond dissociation enthalpy

{"substituent": "chloro", "molecule": "O=CCNCCl", "product": "O=C[CH]NCCl + [H]", "bond_dissociation_enthalpy_kj_per_mol": 327}
{"substituent": "cyclopropyl", "molecule": "O=CCNCC1CC1", "product": "O=C[CH]NCC1CC1 + [H]", "bond_dissociation_enthalpy_kj_per_mol": 308}
{"substituent": "phenyl", "molecule": "O=CCNCc1ccccc1", "product": "O=C[CH]NCc1ccccc1 + [H]", "bond_dissociation_enthalpy_kj_per_mol": 311}
{"substituent": "methoxy", "molecule": "COCNCC=O", "product": "COCN[CH]C=O + [H]", "bond_dissociation_enthalpy_kj_per_mol": 316}
{"substituent": "formyl", "molecule": "O=CCNCC=O", "product": "O=C[CH]NCC=O + [H]", "bond_dissociation_enthalpy_kj_per_mol": 307}
{"substituent": "amino", "molecule": "NCNCC=O", "product": "NCN[CH]C=O + [H]", "bond_dissociation_enthalpy_kj_per_mol": 308}
{"substituent": "mercapto", "molecule": "O=CCNCS", "product": "O=C[CH]NCS + [H]", "bond_dissociation_enthalpy_kj_per_mol": 315}
{"substituent": "nitro", "molecule": "O=CCNC[N+](=O)[O-]", "product": "O=C[CH]NC[N+](=O)[O-] + [H]", "bond_dissociation_enthalpy_kj_per_mol": 331}
{"substituent": "carbamoyl", "molecule": "NC(=O)CNCC=O", "product": "NC(=O)CN[CH]C=O + [H]", "bond_dissociation_enthalpy_kj_per_mol": 315}
{"substituent": "aminomethyl", "molecule": "NCCNCC=O", "product": "NCCN[CH]C=O + [H]", "bond_dissociation_enthalpy_kj_per_mol": 305}
{"substituent": "methylthio", "molecule": "CSCNCC=O", "product": "CSCN[CH]C=O + [H]", "bond_dissociation_enthalpy_kj_per_mol": 316}
{"substituent": "tert-butyl", "molecule": "CC(C)(C)CNCC=O", "product": "CC(C)(C)CN[CH]C=O + [H]", "bond_dissociation_enthalpy_kj_per_mol": 301}
{"substituent": "ethynyl", "molecule": "C#CCNCC=O", "product": "C#CCN[CH]C=O + [H]", "bond_dissociation_enthalpy_kj_per_mol": 317}
{"substituent": "hydroxy", "molecule": "O=CCNCO", "product": "O=C[CH]NCO + [H]", "bond_dissociation_enthalpy_kj_per_mol": 321}
{"substituent": "fluoro", "molecule": "O=CCNCF", "product": "O=C[CH]NCF + [H]", "bond_dissociation_enthalpy_kj_per_mol": 325}
{"substituent": "benzyl", "molecule": "O=CCNCCc1ccccc1", "product": "O=C[CH]NCCc1ccccc1 + [H]", "bond_dissociation_enthalpy_kj_per_mol": 303}
{"substituent": "dimethylamino", "molecule": "CN(C)CNCC=O", "product": "CN(C)CN[CH]C=O + [H]", "bond_dissociation_enthalpy_kj_per_mol": 309}
{"substituent": "H", "molecule": "CNCC=O", "product": "CN[CH]C=O + [H]", "bond_dissociation_enthalpy_kj_per_mol": 306}
{"substituent": "acetyl", "molecule": "CC(=O)CNCC=O", "product": "CC(=O)CN[CH]C=O + [H]", "bond_dissociation_enthalpy_kj_per_mol": 315}
{"substituent": "methylsulfonyl", "molecule": "CS(=O)(=O)CNCC=O", "product": "CS(=O)(=O)CN[CH]C=O + [H]", "bond_dissociation_enthalpy_kj_per_mol": 324}
{"substituent": "bromo", "molecule": "O=CCNCBr", "product": "O=C[CH]NCBr + [H]", "bond_dissociation_enthalpy_kj_per_mol": 328}
{"substituent": "trifluoromethyl", "molecule": "O=CCNCC(F)(F)F", "product": "O=C[CH]NCC(F)(F)F + [H]", "bond_dissociation_enthalpy_kj_per_mol": 314}
{"substituent": "carboxy", "molecule": "O=CCNCC(=O)O", "product": "O=C[CH]NCC(=O)O + [H]", "bond_dissociation_enthalpy_kj_per_mol": 312}
{"substituent": "acetoxy", "molecule": "CC(=O)OCNCC=O", "product": "CC(=O)OCN[CH]C=O + [H]", "bond_dissociation_enthalpy_kj_per_mol": 328}
{"substituent": "methoxycarbonyl", "molecule": "COC(=O)CNCC=O", "product": "COC(=O)CN[CH]C=O + [H]", "bond_dissociation_enthalpy_kj_per_mol": 318}
{"substituent": "vinyl", "molecule": "C=CCNCC=O", "product": "C=CCN[CH]C=O + [H]", "bond_dissociation_enthalpy_kj_per_mol": 308}
{"substituent": "hydroxymethyl", "molecule": "O=CCNCCO", "product": "O=C[CH]NCCO + [H]", "bond_dissociation_enthalpy_kj_per_mol": 308}
{"substituent": "ethyl", "molecule": "CCCNCC=O", "product": "CCCN[CH]C=O + [H]", "bond_dissociation_enthalpy_kj_per_mol": 305}
{"substituent": "methyl", "molecule": "CCNCC=O", "product": "CCN[CH]C=O + [H]", "bond_dissociation_enthalpy_kj_per_mol": 307}
{"substituent": "cyano", "molecule": "N#CCNCC=O", "product": "N#CCN[CH]C=O + [H]", "bond_dissociation_enthalpy_kj_per_mol": 325}
{"substituent": "isopropyl", "molecule": "CC(C)CNCC=O", "product": "CC(C)CN[CH]C=O + [H]", "bond_dissociation_enthalpy_kj_per_mol": 303}

{"substituent": "phenyl", "molecule": "OCc1cccc(-c2ccccc2)n1", "product": "OCc1cc[c]c(-c2ccccc2)n1 + [H]", "bond_dissociation_enthalpy_kj_per_mol": 472}
{"substituent": "acetyl", "molecule": "CC(=O)c1cccc(CO)n1", "product": "CC(=O)c1[c]ccc(CO)n1 + [H]", "bond_dissociation_enthalpy_kj_per_mol": 485}
{"substituent": "chloro", "molecule": "OCc1cccc(Cl)n1", "product": "OCc1cc[c]c(Cl)n1 + [H]", "bond_dissociation_enthalpy_kj_per_mol": 483}
{"substituent": "aminomethyl", "molecule": "NCc1cccc(CO)n1", "product": "NCc1[c]ccc(CO)n1 + [H]", "bond_dissociation_enthalpy_kj_per_mol": 476}
{"substituent": "nitro", "molecule": "O=[N+]([O-])c1cccc(CO)n1", "product": "O=[N+]([O-])c1[c]ccc(CO)n1 + [H]", "bond_dissociation_enthalpy_kj_per_mol": 486}
{"substituent": "ethynyl", "molecule": "C#Cc1cccc(CO)n1", "product": "C#Cc1[c]ccc(CO)n1 + [H]", "bond_dissociation_enthalpy_kj_per_mol": 480}
{"substituent": "methoxy", "molecule": "COc1cccc(CO)n1", "product": "COc1[c]ccc(CO)n1 + [H]", "bond_dissociation_enthalpy_kj_per_mol": 483}
{"substituent": "benzyl", "molecule": "OCc1cccc(Cc2ccccc2)n1", "product": "OCc1cc[c]c(Cc2ccccc2)n1 + [H]", "bond_dissociation_enthalpy_kj_per_mol": 476}
{"substituent": "acetoxy", "molecule": "CC(=O)Oc1cccc(CO)n1", "product": "CC(=O)Oc1[c]ccc(CO)n1 + [H]", "bond_dissociation_enthalpy_kj_per_mol": 479}
{"substituent": "carbamoyl", "molecule": "NC(=O)c1cccc(CO)n1", "product": "NC(=O)c1[c]ccc(CO)n1 + [H]", "bond_dissociation_enthalpy_kj_per_mol": 487}
{"substituent": "cyano", "molecule": "N#Cc1cccc(CO)n1", "product": "N#Cc1[c]ccc(CO)n1 + [H]", "bond_dissociation_enthalpy_kj_per_mol": 483}
{"substituent": "bromo", "molecule": "OCc1cccc(Br)n1", "product": "OCc1cc[c]c(Br)n1 + [H]", "bond_dissociation_enthalpy_kj_per_mol": 482}
{"substituent": "tert-butyl", "molecule": "CC(C)(C)c1cccc(CO)n1", "product": "CC(C)(C)c1[c]ccc(CO)n1 + [H]", "bond_dissociation_enthalpy_kj_per_mol": 471}
{"substituent": "methylsulfonyl", "molecule": "CS(=O)(=O)c1cccc(CO)n1", "product": "CS(=O)(=O)c1[c]ccc(CO)n1 + [H]", "bond_dissociation_enthalpy_kj_per_mol": 488}
{"substituent": "ethyl", "molecule": "CCc1cccc(CO)n1", "product": "CCc1[c]ccc(CO)n1 + [H]", "bond_dissociation_enthalpy_kj_per_mol": 475}
{"substituent": "isopropyl", "molecule": "CC(C)c1cccc(CO)n1", "product": "CC(C)c1[c]ccc(CO)n1 + [H]", "bond_dissociation_enthalpy_kj_per_mol": 476}
{"substituent": "trifluoromethyl", "molecule": "OCc1cccc(C(F)(F)F)n1", "product": "OCc1cc[c]c(C(F)(F)F)n1 + [H]", "bond_dissociation_enthalpy_kj_per_mol": 483}
{"substituent": "carboxy", "molecule": "O=C(O)c1cccc(CO)n1", "product": "O=C(O)c1[c]ccc(CO)n1 + [H]", "bond_dissociation_enthalpy_kj_per_mol": 486}
{"substituent": "hydroxymethyl", "molecule": "OCc1cccc(CO)n1", "product": "OCc1[c]ccc(CO)n1 + [H]", "bond_dissociation_enthalpy_kj_per_mol": 476}
{"substituent": "acetamido", "molecule": "CC(=O)Nc1cccc(CO)n1", "product": "CC(=O)Nc1[c]ccc(CO)n1 + [H]", "bond_dissociation_enthalpy_kj_per_mol": 481}
{"substituent": "mercapto", "molecule": "OCc1cccc(S)n1", "product": "OCc1cc[c]c(S)n1 + [H]", "bond_dissociation_enthalpy_kj_per_mol": 479}
{"substituent": "fluoro", "molecule": "OCc1cccc(F)n1", "product": "OCc1cc[c]c(F)n1 + [H]", "bond_dissociation_enthalpy_kj_per_mol": 485}
{"substituent": "formyl", "molecule": "O=Cc1cccc(CO)n1", "product": "O=Cc1[c]ccc(CO)n1 + [H]", "bond_dissociation_enthalpy_kj_per_mol": 485}
{"substituent": "cyclopropyl", "molecule": "OCc1cccc(C2CC2)n1", "product": "OCc1cc[c]c(C2CC2)n1 + [H]", "bond_dissociation_enthalpy_kj_per_mol": 476}
{"substituent": "methoxycarbonyl", "molecule": "COC(=O)c1cccc(CO)n1", "product": "COC(=O)c1[c]ccc(CO)n1 + [H]", "bond_dissociation_enthalpy_kj_per_mol": 484}
{"substituent": "vinyl", "molecule": "C=Cc1cccc(CO)n1", "product": "C=Cc1[c]ccc(CO)n1 + [H]", "bond_dissociation_enthalpy_kj_per_mol": 476}
{"substituent": "dimethylamino", "molecule": "CN(C)c1cccc(CO)n1", "product": "CN(C)c1[c]ccc(CO)n1 + [H]", "bond_dissociation_enthalpy_kj_per_mol": 470}
{"substituent": "H", "molecule": "OCc1ccccn1 (2-hydroxymethylpyridine)", "product": "OCc1cc[c]cn1 + [H]", "bond_dissociation_enthalpy_kj_per_mol": 477}
{"substituent": "methyl", "molecule": "Cc1cccc(CO)n1", "product": "Cc1[c]ccc(CO)n1 + [H]", "bond_dissociation_enthalpy_kj_per_mol": 475}
{"substituent": "amino", "molecule": "Nc1cccc(CO)n1", "product": "Nc1[c]ccc(CO)n1 + [H]", "bond_dissociation_enthalpy_kj_per_mol": 477}
{"substituent": "methylthio", "molecule": "CSc1cccc(CO)n1", "product": "CSc1[c]ccc(CO)n1 + [H]", "bond_dissociation_enthalpy_kj_per_mol": 479}
{"substituent": "hydroxy", "molecule": "OCc1cccc(O)n1", "product": "OCc1cc[c]c(O)n1 + [H]", "bond_dissociation_enthalpy_kj_per_mol": 484}

## Hydrogenation of the C=O bond with [H][H]

{"substituent": "dimethylamino", "molecule": "C=Cc1cccc(C(=O)CN(C)C)c1", "product": "C=Cc1cccc(C(O)CN(C)C)c1", "reaction_enthalpy_kj_per_mol": -67}
{"substituent": "H", "molecule": "C=Cc1cccc(C(C)=O)c1", "product": "C=Cc1cccc(C(C)O)c1", "reaction_enthalpy_kj_per_mol": -51}
{"substituent": "aminomethyl", "molecule": "C=Cc1cccc(C(=O)CCN)c1", "product": "C=Cc1cccc(C(O)CCN)c1", "reaction_enthalpy_kj_per_mol": -58}
{"substituent": "acetoxy", "molecule": "C=Cc1cccc(C(=O)COC(C)=O)c1", "product": "C=Cc1cccc(C(O)COC(C)=O)c1", "reaction_enthalpy_kj_per_mol": -63}
{"substituent": "ethynyl", "molecule": "C#CCC(=O)c1cccc(C=C)c1", "product": "C#CCC(O)c1cccc(C=C)c1", "reaction_enthalpy_kj_per_mol": -63}
{"substituent": "mercapto", "molecule": "C=Cc1cccc(C(=O)CS)c1", "product": "C=Cc1cccc(C(O)CS)c1", "reaction_enthalpy_kj_per_mol": -64}
{"substituent": "trifluoromethyl", "molecule": "C=Cc1cccc(C(=O)CC(F)(F)F)c1", "product": "C=Cc1cccc(C(O)CC(F)(F)F)c1", "reaction_enthalpy_kj_per_mol": -65}
{"substituent": "amino", "molecule": "C=Cc1cccc(C(=O)CN)c1", "product": "C=Cc1cccc(C(O)CN)c1", "reaction_enthalpy_kj_per_mol": -61}
{"substituent": "carboxy", "molecule": "C=Cc1cccc(C(=O)CC(=O)O)c1", "product": "C=Cc1cccc(C(O)CC(=O)O)c1", "reaction_enthalpy_kj_per_mol": -68}
{"substituent": "hydroxymethyl", "molecule": "C=Cc1cccc(C(=O)CCO)c1", "product": "C=Cc1cccc(C(O)CCO)c1", "reaction_enthalpy_kj_per_mol": -50}
{"substituent": "chloro", "molecule": "C=Cc1cccc(C(=O)CCl)c1", "product": "C=Cc1cccc(C(O)CCl)c1", "reaction_enthalpy_kj_per_mol": -72}
{"substituent": "methoxycarbonyl", "molecule": "C=Cc1cccc(C(=O)CC(=O)OC)c1", "product": "C=Cc1cccc(C(O)CC(=O)OC)c1", "reaction_enthalpy_kj_per_mol": -66}
{"substituent": "cyclopropyl", "molecule": "C=Cc1cccc(C(=O)CC2CC2)c1", "product": "C=Cc1cccc(C(O)CC2CC2)c1", "reaction_enthalpy_kj_per_mol": -57}
{"substituent": "methylsulfonyl", "molecule": "C=Cc1cccc(C(=O)CS(C)(=O)=O)c1", "product": "C=Cc1cccc(C(O)CS(C)(=O)=O)c1", "reaction_enthalpy_kj_per_mol": -63}
{"substituent": "ethyl", "molecule": "C=Cc1cccc(C(=O)CCC)c1", "product": "C=Cc1cccc(C(O)CCC)c1", "reaction_enthalpy_kj_per_mol": -52}
{"substituent": "methoxy", "molecule": "C=Cc1cccc(C(=O)COC)c1", "product": "C=Cc1cccc(C(O)COC)c1", "reaction_enthalpy_kj_per_mol": -70}
{"substituent": "methylthio", "molecule": "C=Cc1cccc(C(=O)CSC)c1", "product": "C=Cc1cccc(C(O)CSC)c1", "reaction_enthalpy_kj_per_mol": -59}
{"substituent": "carbamoyl", "molecule": "C=Cc1cccc(C(=O)CC(N)=O)c1", "product": "C=Cc1cccc(C(O)CC(N)=O)c1", "reaction_enthalpy_kj_per_mol": -60}
{"substituent": "fluoro", "molecule": "C=Cc1cccc(C(=O)CF)c1", "product": "C=Cc1cccc(C(O)CF)c1", "reaction_enthalpy_kj_per_mol": -74}
{"substituent": "cyano", "molecule": "C=Cc1cccc(C(=O)CC#N)c1", "product": "C=Cc1cccc(C(O)CC#N)c1", "reaction_enthalpy_kj_per_mol": -65}
{"substituent": "tert-butyl", "molecule": "C=Cc1cccc(C(=O)CC(C)(C)C)c1", "product": "C=Cc1cccc(C(O)CC(C)(C)C)c1", "reaction_enthalpy_kj_per_mol": -50}
{"substituent": "isopropyl", "molecule": "C=Cc1cccc(C(=O)CC(C)C)c1", "product": "C=Cc1cccc(C(O)CC(C)C)c1", "reaction_enthalpy_kj_per_mol": -51}
{"substituent": "benzyl", "molecule": "C=Cc1cccc(C(=O)CCc2ccccc2)c1", "product": "C=Cc1cccc(C(O)CCc2ccccc2)c1", "reaction_enthalpy_kj_per_mol": -53}
{"substituent": "acetamido", "molecule": "C=Cc1cccc(C(=O)CNC(C)=O)c1", "product": "C=Cc1cccc(C(O)CNC(C)=O)c1", "reaction_enthalpy_kj_per_mol": -59}
{"substituent": "nitro", "molecule": "C=Cc1cccc(C(=O)C[N+](=O)[O-])c1", "product": "C=Cc1cccc(C(O)C[N+](=O)[O-])c1", "reaction_enthalpy_kj_per_mol": -75}
{"substituent": "phenyl", "molecule": "C=Cc1cccc(C(=O)Cc2ccccc2)c1", "product": "C=Cc1cccc(C(O)Cc2ccccc2)c1", "reaction_enthalpy_kj_per_mol": -60}
{"substituent": "bromo", "molecule": "C=Cc1cccc(C(=O)CBr)c1", "product": "C=Cc1cccc(C(O)CBr)c1", "reaction_enthalpy_kj_per_mol": -69}
{"substituent": "methyl", "molecule": "C=Cc1cccc(C(=O)CC)c1", "product": "C=Cc1cccc(C(O)CC)c1", "reaction_enthalpy_kj_per_mol": -52}
{"substituent": "vinyl", "molecule": "C=CCC(=O)c1cccc(C=C)c1", "product": "C=CCC(O)c1cccc(C=C)c1", "reaction_enthalpy_kj_per_mol": -58}
{"substituent": "hydroxy", "molecule": "C=Cc1cccc(C(=O)CO)c1", "product": "C=Cc1cccc(C(O)CO)c1", "reaction_enthalpy_kj_per_mol": -53}